Acidities, calculated (gas phase, 298.15 K, ±0.5 kcal/mol):

CC(O)(C#N)C1CO1:

| ion formed | atom | deprotonation enthalpy (kcal/mol) |
| --- | --- | --- |
| CC([O-])(C#N)C1CO1 | O | 351.8 |

CC(O)(C#N)C=O:

| ion formed | atom | deprotonation enthalpy (kcal/mol) |
| --- | --- | --- |
| CC([O-])(C#N)C=O | O | 344.7 |

CC(O)(C#N)CC#N:

| ion formed | atom | deprotonation enthalpy (kcal/mol) |
| --- | --- | --- |
| CC([O-])(C#N)CC#N | O | 342.2 |
| CC(O)(C#N)[CH-]C#N | C | 349.5 |

CC(O)(C#N)CCO:

| ion formed | atom | deprotonation enthalpy (kcal/mol) |
| --- | --- | --- |
| CC([O-])(C#N)CCO | O | 344.2 |